Bond lengths and angles, calculated (isolated molecules, atoms numbered as in the SMILES, hydrogens last):

O=C(NC#Cc1n[nH]nc1F)[C@@]12CCCN[C@@H]1CCS2:

| bond | length (Å) |
| --- | --- |
| O1=C2 | 1.212 |
| C2-N3 | 1.390 |
| N3-C4 | 1.343 |
| C4#C5 | 1.206 |
| C5-C6 | 1.413 |
| C6:N7 | 1.342 |
| N7:N8 | 1.315 |
| N8:N9 | 1.329 |
| N9:C10 | 1.315 |
| C10-F11 | 1.310 |
| C2-C12 | 1.523 |
| C12-C13 | 1.539 |
| C13-C14 | 1.525 |
| C14-C15 | 1.524 |
| C15-N16 | 1.459 |
| N16-C17 | 1.452 |
| C17-C18 | 1.521 |
| C18-C19 | 1.519 |
| C19-S20 | 1.830 |
| C10:C6 | 1.405 |
| C17-C12 | 1.552 |
| S20-C12 | 1.838 |

| angle | value (degrees) |
| --- | --- |
| O1-C2-N3 | 118.4 |
| O1-C2-C12 | 123.4 |
| N3-C2-C12 | 118.1 |
| C2-N3-C4 | 126.8 |
| N3-C4-C5 | 178.2 |
| C4-C5-C6 | 173.8 |
| C5-C6-N7 | 124.3 |
| C5-C6-C10 | 129.1 |
| N7-C6-C10 | 106.6 |
| C6-N7-N8 | 103.5 |
| N7-N8-N9 | 117.3 |
| N8-N9-C10 | 101.7 |
| N9-C10-F11 | 121.5 |
| N9-C10-C6 | 110.9 |

O=C(N/C(=C/n1cnnn1)C1(O)CC1)[C@@H]1CCCCOC1:

| bond | length (Å) |
| --- | --- |
| O1=C2 | 1.218 |
| C2-N3 | 1.371 |
| N3-C4 | 1.391 |
| C4=C5 | 1.343 |
| C5-N6 | 1.416 |
| N6:C7 | 1.341 |
| C7:N8 | 1.313 |
| N8:N9 | 1.356 |
| N9:N10 | 1.290 |
| C4-C11 | 1.497 |
| C11-O12 | 1.395 |
| C11-C13 | 1.497 |
| C13-C14 | 1.512 |
| C2-C15 | 1.518 |
| C15-C16 | 1.543 |
| C16-C17 | 1.528 |
| C17-C18 | 1.528 |
| C18-C19 | 1.517 |
| C19-O20 | 1.422 |
| O20-C21 | 1.420 |
| N10:N6 | 1.350 |
| C14-C11 | 1.494 |
| C21-C15 | 1.526 |

| angle | value (degrees) |
| --- | --- |
| O1-C2-N3 | 123.4 |
| O1-C2-C15 | 122.5 |
| N3-C2-C15 | 114.0 |
| C2-N3-C4 | 127.5 |
| N3-C4-C5 | 123.5 |
| N3-C4-C11 | 113.4 |
| C5-C4-C11 | 123.1 |
| C4-C5-N6 | 120.5 |
| C5-N6-C7 | 128.9 |
| C5-N6-N10 | 123.8 |
| C7-N6-N10 | 107.2 |
| N6-C7-N8 | 109.5 |
| C7-N8-N9 | 105.4 |
| N8-N9-N10 | 111.0 |